# Calculated tautomers (isolated molecules, 298.15 K, machine-learned potential, ±1.7 kJ/mol)

tautomer A,tautomer B,ΔH (A to B) (kJ/mol),ΔG (A to B) (kJ/mol),B at equilibrium (%)
C=C(O)OC(=C)C1CO1,C=C(OC(C)=O)C1CO1,-107.1,-109.0,>99
CC(O)=C1CC(S)CO1,CC(=O)C1CC(S)CO1,-24.3,-25.4,>99
C=C(O)C1CC(S)CO1,CC(=O)C1CC(S)CO1,-43.2,-45.6,>99
CC(=O)C=C(O)CS,CC(=O)CC(=O)CS,12.2,9.4,2
CC(=O)CC(O)C=S,CC(=O)CC(=O)CS,-50.5,-52.4,>99
C=C(O)CC(O)C=S,CC(=O)CC(=O)CS,-94.6,-101.2,>99
CC(=O)CC(O)=CS,CC(=O)CC(=O)CS,-26.6,-29.5,>99
OC1=C(C2CC2)CCC1,O=C1CCCC1C1CC1,-36.7,-37.8,>99
OC1=CCCC1C1CC1,O=C1CCCC1C1CC1,-44.2,-46.1,>99